Conformers (computed, isolated molecules, atoms numbered as in the SMILES, hydrogens last, ±0.1 kcal/mol)

CC(=O)[C@H]1CCC[C@@H](C)O1

{"conformer": "1", "shape": "C1-C2-C4-C5 -110°; C2 on C4 equatorial; C9 on C8 equatorial", "relative_energy_kcal_per_mol": 0.00}
{"conformer": "2", "shape": "C1-C2-C4-C5 68°; C2 on C4 equatorial; C9 on C8 equatorial", "relative_energy_kcal_per_mol": 3.49}
{"conformer": "3", "shape": "C1-C2-C4-C5 -96°", "relative_energy_kcal_per_mol": 5.85}
{"conformer": "4", "shape": "C1-C2-C4-C5 -152°", "relative_energy_kcal_per_mol": 5.91}

CC(=O)[C@H]1CCC[C@H](F)O1

{"conformer": "1", "shape": "C1-C2-C4-C5 -137°; C2 on C4 equatorial; F9 on C8 axial", "relative_energy_kcal_per_mol": 0.00}
{"conformer": "2", "shape": "C1-C2-C4-C5 -115°; C2 on C4 equatorial; F9 on C8 axial", "relative_energy_kcal_per_mol": 0.00}
{"conformer": "3", "shape": "C1-C2-C4-C5 85°; C2 on C4 equatorial; F9 on C8 axial", "relative_energy_kcal_per_mol": 2.72}
{"conformer": "4", "shape": "C1-C2-C4-C5 -167°; C2 on C4 axial; F9 on C8 equatorial", "relative_energy_kcal_per_mol": 3.84}
{"conformer": "5", "shape": "C1-C2-C4-C5 -153°", "relative_energy_kcal_per_mol": 3.85}